# Conformers of C=C[C@H](N/C=C/CO)P(C)C (calculated, isolated molecules, atoms numbered as in the SMILES, hydrogens last, ±0.1 kcal/mol)

conformer	shape	relative energy (kcal/mol)
1	C1-C2-C3-N4 -143°; C2-C3-N4-C5 75°; C3-N4-C5-C6 -12°; C5-C6-C7-O8 115°; C6-C7-O8-H21 -47°	0.00
2	C1-C2-C3-N4 -127°; C2-C3-N4-C5 68°; C3-N4-C5-C6 13°; C5-C6-C7-O8 -113°; C6-C7-O8-H21 48°	0.25
3	C1-C2-C3-N4 -138°; C2-C3-N4-C5 63°; C3-N4-C5-C6 149°; C5-C6-C7-O8 -112°; C6-C7-O8-H21 49°	0.75
4	C1-C2-C3-N4 6°; C2-C3-N4-C5 75°; C3-N4-C5-C6 -152°; C5-C6-C7-O8 -116°; C6-C7-O8-H21 49°	1.01
5	C1-C2-C3-N4 4°; C2-C3-N4-C5 76°; C3-N4-C5-C6 -152°; C5-C6-C7-O8 114°; C6-C7-O8-H21 -50°	1.12